Calculated positions (Å), relaxed molecules. Atoms in the order of the SMILES, hydrogens last

**CS(=O)(=O)C[C@@H](C=O)CC(=O)O**

C6 [C@@H]: H18, C7, C9 clockwise seen from C5

atom x y z
C1 -1.291 2.641 -1.455
S2 -1.246 1.531 -0.083
O3 -0.412 2.111 0.931
O4 -2.593 1.155 0.237
C5 -0.425 0.099 -0.744
C6 -0.398 -1.028 0.291
C7 -0.241 -2.366 -0.405
O8 0.419 -3.272 0.033
C9 0.623 -0.866 1.405
C10 2.042 -0.887 0.908
O11 2.390 -0.808 -0.244
O12 2.915 -0.980 1.923
H13 -0.275 2.871 -1.762
H14 -1.865 2.193 -2.260
H15 -1.787 3.536 -1.089
H16 0.577 0.385 -1.054
H17 -1.009 -0.201 -1.618
H18 -1.398 -1.070 0.740
H19 -0.812 -2.481 -1.344
H20 0.471 0.076 1.931
H21 0.517 -1.669 2.130
H22 3.796 -0.969 1.529

**O=S(=O)(O)O[C@@H]1CCC[C@@H]1Cc1ccccc1**

atom x y z
O1 -1.369 2.386 -2.242
S2 -0.902 1.052 -2.256
O3 -0.467 0.412 -3.441
O4 -2.048 0.214 -1.582
O5 0.286 0.880 -1.249
C6 0.084 1.351 0.119
C7 0.487 2.828 0.255
C8 1.689 2.849 1.214
C9 2.290 1.453 1.077
C10 1.053 0.559 1.006
C11 1.329 -0.876 0.561
C12 0.086 -1.684 0.289
C13 -0.897 -1.851 1.265
C14 -2.066 -2.554 0.991
C15 -2.269 -3.110 -0.267
C16 -1.289 -2.968 -1.246
C17 -0.122 -2.259 -0.967
H18 -1.799 -0.728 -1.571
H19 -0.956 1.158 0.373
H20 0.768 3.194 -0.730
H21 -0.344 3.440 0.598
H22 1.353 2.999 2.241
H23 2.391 3.645 0.978
H24 2.848 1.370 0.140
H25 2.959 1.183 1.892
H26 0.596 0.545 2.002
H27 1.937 -0.853 -0.344
H28 1.926 -1.363 1.334
H29 -0.753 -1.420 2.249
H30 -2.818 -2.666 1.759
H31 -3.178 -3.653 -0.482
H32 -1.431 -3.402 -2.226
H33 0.625 -2.128 -1.739